Conformers, computed (gas phase, atoms numbered as in the SMILES, hydrogens last, ±0.1 kcal/mol)

**C=Cc1ccnnc1[C@H](N)C(=O)Nc1ncns1**

| conformer | shape | relative energy (kcal/mol) |
| --- | --- | --- |
| 1 | C1-C2-C3-C4 -37°; N7-C8-C9-N10 28°; C8-C9-N10-H25 -25°; C8-C9-C11-O12 -47°; C9-C11-N13-C14 179°; hydrogen bond N10-H···N7 2.18 Å | 0.00 |
| 2 | C1-C2-C3-C4 -38°; N7-C8-C9-N10 28°; C8-C9-N10-H25 90°; C8-C9-C11-O12 -44°; C9-C11-N13-C14 178°; hydrogen bond N10-H···N7 2.20 Å | 0.02 |
| 3 | C1-C2-C3-C4 137°; N7-C8-C9-N10 42°; C8-C9-N10-H25 85°; C8-C9-C11-O12 -44°; C9-C11-N13-C14 177° | 1.12 |
| 4 | C1-C2-C3-C4 41°; N7-C8-C9-N10 -109°; C8-C9-N10-H25 74°; C8-C9-C11-O12 -31°; C9-C11-N13-C14 179° | 2.58 |
| 5 | C1-C2-C3-C4 28°; N7-C8-C9-N10 -137°; C8-C9-N10-H25 -145°; C8-C9-C11-O12 129°; C9-C11-N13-C14 -179° | 3.53 |

**C=Cc1ccoc1C#CC1CCCCC1**

| conformer | shape | relative energy (kcal/mol) |
| --- | --- | --- |
| 1 | C1-C2-C3-C4 0°; C9 on C10 equatorial | 0.00 |
| 2 | C1-C2-C3-C4 0°; C9 on C10 equatorial | 0.04 |
| 3 | C1-C2-C3-C4 -180°; C9 on C10 equatorial | 1.18 |
| 4 | C1-C2-C3-C4 0° | 6.19 |
| 5 | C1-C2-C3-C4 -1° | 6.20 |

**C=Cc1ccoc1C(=O)OCF**

| conformer | shape | relative energy (kcal/mol) |
| --- | --- | --- |
| 1 | C1-C2-C3-C4 0°; O6-C7-C8-O9 -178°; C7-C8-O10-C11 178°; C8-O10-C11-F12 -83° | 0.00 |
| 2 | C1-C2-C3-C4 -5°; O6-C7-C8-O9 -5°; C7-C8-O10-C11 176°; C8-O10-C11-F12 -85° | 0.95 |
| 3 | C1-C2-C3-C4 0°; O6-C7-C8-O9 180°; C7-C8-O10-C11 180°; C8-O10-C11-F12 -179° | 1.63 |
| 4 | C1-C2-C3-C4 -2°; O6-C7-C8-O9 1°; C7-C8-O10-C11 -180°; C8-O10-C11-F12 179° | 2.23 |
| 5 | C1-C2-C3-C4 -178°; O6-C7-C8-O9 178°; C7-C8-O10-C11 -178°; C8-O10-C11-F12 83° | 2.64 |

**C=Cc1ccoc1C[C@H]1CCNC[C@H](C)C1**

| conformer | shape | relative energy (kcal/mol) |
| --- | --- | --- |
| 1 | C1-C2-C3-C4 1°; O6-C7-C8-C9 -69°; C7-C8-C9-C10 171° | 0.00 |
| 2 | C1-C2-C3-C4 5°; O6-C7-C8-C9 -83°; C7-C8-C9-C10 -72° | 0.17 |
| 3 | C1-C2-C3-C4 -3°; O6-C7-C8-C9 77°; C7-C8-C9-C10 -78° | 0.19 |
| 4 | C1-C2-C3-C4 2°; O6-C7-C8-C9 -80°; C7-C8-C9-C10 -67° | 0.77 |
| 5 | C1-C2-C3-C4 -1°; O6-C7-C8-C9 65°; C7-C8-C9-C10 54° | 0.80 |

**C=Cc1ccoc1C[C@H]1CCNC[C@@H](C)C1**

| conformer | shape | relative energy (kcal/mol) |
| --- | --- | --- |
| 1 | C1-C2-C3-C4 -1°; O6-C7-C8-C9 -72°; C7-C8-C9-C10 167° | 0.00 |
| 2 | C1-C2-C3-C4 -1°; O6-C7-C8-C9 71°; C7-C8-C9-C10 65° | 0.40 |
| 3 | C1-C2-C3-C4 -3°; O6-C7-C8-C9 102°; C7-C8-C9-C10 170° | 0.68 |
| 4 | C1-C2-C3-C4 -3°; O6-C7-C8-C9 85°; C7-C8-C9-C10 -66° | 0.68 |
| 5 | C1-C2-C3-C4 2°; O6-C7-C8-C9 -94°; C7-C8-C9-C10 56° | 0.86 |

**C=Cc1ccsc1N[C@H]1CC[C@H]2C[C@H]3NC[C@H]3C[C@H]2C1**

| conformer | shape | relative energy (kcal/mol) |
| --- | --- | --- |
| 1 | C1-C2-C3-C4 -16°; S6-C7-N8-C9 104°; C7-N8-C9-C10 174° | 0.00 |
| 2 | C1-C2-C3-C4 -6°; S6-C7-N8-C9 -41°; C7-N8-C9-C10 174° | 0.04 |
| 3 | C1-C2-C3-C4 -1°; S6-C7-N8-C9 -103°; C7-N8-C9-C10 69° | 1.35 |
| 4 | C1-C2-C3-C4 -154°; S6-C7-N8-C9 -29°; C7-N8-C9-C10 171° | 2.34 |
| 5 | C1-C2-C3-C4 -6°; S6-C7-N8-C9 -99°; C7-N8-C9-C10 72° | 3.35 |